Heats of reaction (calculated, isolated molecules, 298.15 K, from a machine-learned potential, ±0.5 kcal/mol)

reaction: type | heat of reaction (kcal/mol) | Gibbs energy of reaction (kcal/mol)
- C#CCC=CC[SiH3] + Cl → C#CCC(Cl)CC[SiH3]: addition of hydrogen chloride to the C=C bond | -15.0 | -4.2
- C=CCC=CC[SiH3] + C → C=CCC=C + CC[SiH3]: exchange of groups with methane | 6.3 | 4.7
- CC(=O)CC=CC[SiH3] + [H][H] → CC(=O)CCCC[SiH3]: hydrogenation of the C=C bond | -27.9 | -19.3
- CN(C)C=CC[SiH3] + ClCl → CN(C=CC[SiH3])CCl + Cl: chlorination of a saturated carbon | -33.7 | -33.2
- COCC=CC[SiH3] + Br → COCC(Br)CC[SiH3]: addition of hydrogen bromide to the C=C bond | -17.0 | -6.0
- CP(C)C=CC[SiH3] + Cl → CP(C)CC(Cl)C[SiH3]: addition of hydrogen chloride to the C=C bond | -13.4 | -2.4
- CS(=O)C=CC[SiH3] + BrBr → CS(=O)C(Br)C(Br)C[SiH3]: addition of bromine to the C=C bond | -25.5 | -13.6
- FC(F)(F)OC=CC[SiH3] + O → OC(C[SiH3])COC(F)(F)F: addition of water to the C=C bond | -10.9 | 0.5